Distorted molecules: calculated positions (Å) and forces (meV/Å, ±9); atoms in the order of the SMILES, hydrogens last

**[N-]=[N+]=N/C=C\c1ccc(C(F)(F)F)cc1**

Energy above the relaxed shape: 6793 meV

21
positions, forces
N -1.113 -3.107 4.542 -1924 -7574 15136
N -0.966 -2.644 3.640 1643 8642 -17897
N -0.779 -2.024 2.487 9012 83 12217
C -1.591 -2.131 1.611 -10102 -5108 -4531
C -1.558 -1.489 0.512 -3978 153 -8503
C -0.721 -0.603 -0.187 4947 1328 8311
C -0.800 0.109 -1.232 -5816 -344 -12273
C -0.047 1.032 -1.976 3272 -2828 9231
C 1.088 1.354 -1.221 496 4216 -2118
C 2.125 2.495 -1.805 -6123 -3500 5489
F 3.193 1.889 -2.002 4540 -915 -2069
F 2.320 3.397 -0.823 205 813 -807
F 1.506 2.976 -2.815 533 2003 -2419
C 1.165 1.045 0.106 2315 -888 2336
C 0.333 0.038 0.589 1752 -578 3583
H -2.492 -2.911 1.699 1827 1683 -29
H -2.379 -1.778 -0.314 1288 262 2244
H -1.586 -0.398 -2.089 1090 1373 2352
H -0.135 1.369 -2.860 -1425 1878 -6175
H 2.079 1.476 0.774 -2511 -1130 -1645
H 0.606 -0.267 1.700 -1042 431 -2433

**O=[N+]([O-])c1ccc(C/C(=N/O)C(F)(F)F)cc1**

Energy above the relaxed shape: 558 meV

24
positions, forces
O -2.759 1.434 3.808 -2819 -507 974
N -1.638 1.646 3.500 1134 -795 -3419
O -0.797 2.158 4.159 1822 1188 1761
C -1.227 1.238 2.098 589 78 231
C -2.157 0.622 1.269 98 22 530
C -1.719 0.217 0.001 -1954 138 699
C -0.456 0.471 -0.437 563 -845 -1477
C -0.023 0.020 -1.854 -269 1163 1745
C 1.120 -0.906 -1.761 1514 1340 -1919
N 2.256 -0.397 -2.194 -1018 -1945 1057
O 3.266 -1.374 -2.113 1049 1204 -526
C 0.889 -2.327 -1.363 2641 -878 1800
F 1.291 -3.208 -2.269 -373 124 -451
F 1.607 -2.626 -0.230 25 448 -552
F -0.332 -2.569 -1.018 -1920 -56 -348
C 0.455 1.044 0.407 457 1018 1904
C 0.107 1.457 1.708 -1384 -574 -846
H -3.165 0.458 1.676 542 2 -511
H -2.438 -0.255 -0.651 0 -114 -88
H 0.281 0.905 -2.390 247 141 -257
H -0.872 -0.384 -2.351 -612 -582 -431
H 4.077 -0.886 -2.417 -1255 -662 428
H 1.465 1.206 0.117 602 32 -429
H 0.780 1.942 2.382 321 59 125